Bonds broken and formed, computed (gas phase, 298.15 K, bond dissociation enthalpies in kcal/mol, from a machine-learned potential, ±0.6 kcal/mol):

COC(=O)C(=O)Cc1ccc(Cl)cc1 + hydrogen fluoride, F → COC(=O)C(=O)Cc1ccc(F)cc1 + hydrogen chloride, Cl: ΔH 3.8 kcal/mol
  broken: C-Cl in COC(=O)C(=O)Cc1ccc(Cl)cc1 97.1, F-H in hydrogen fluoride, F 136.3
  formed: C-F in COC(=O)C(=O)Cc1ccc(F)cc1 126.6, Cl-H in hydrogen chloride, Cl 103.0

N=Cc1ccc(C(F)(F)F)cc1 + chlorine, ClCl → N=CCl + FC(F)(F)c1ccc(Cl)cc1: ΔH -20.5 kcal/mol
  broken: C-C in N=Cc1ccc(C(F)(F)F)cc1 104.7, Cl-Cl in chlorine, ClCl 57.8
  formed: C-Cl in N=CCl 86.3, C-Cl in FC(F)(F)c1ccc(Cl)cc1 96.7